## Bonds broken and formed (computed, gas phase, 298.15 K, bond dissociation enthalpies in kcal/mol, ±0.5 kcal/mol)

COCC=NN + N -> NN + COCC=N: ΔH 13.4 kcal/mol
  broken: N-N in COCC=NN 62.3, N-H in N 107.2
  formed: N-N in NN 65.4, N-H in COCC=N 90.7

COc1ccc(C=NN)cc1 + F -> NF + COc1ccc(C=N)cc1: ΔH 38.3 kcal/mol
  broken: N-N in COc1ccc(C=NN)cc1 63.2, F-H in F 136.3
  formed: N-F in NF 69.7, N-H in COc1ccc(C=N)cc1 91.5

CP(C)C=NN + ClCl -> CP(C=NN)CCl + Cl: ΔH -26.5 kcal/mol
  broken: C-H in CP(C)C=NN 97.6, Cl-Cl in ClCl 57.8
  formed: C-Cl in CP(C=NN)CCl 78.9, H-Cl in Cl 103.0